# Electron affinities of radicals (computed, isolated molecules, 298.15 K, from a machine-learned potential, ±0.5 kcal/mol)

radical: anion; electron affinity (kcal/mol)
O=C1[CH]C(B(O)O)CO1: O=C1[CH-]C(B(O)O)CO1; 47.1
[O]B(O)C1COC(=O)C1: O=C1CC(B([O-])O)CO1; 84.9
O=C1[CH]C(C(F)F)CO1: O=C1[CH-]C(C(F)F)CO1; 52.9